**Calculated isomers of C8H16N2O3S (isolated molecules, 298.15 K, from a machine-learned potential, ±0.2 kcal/mol)**

isomer	relative enthalpy (kcal/mol)
NC(=O)[C@@H]1CCC[C@H](CS(N)(=O)=O)C1	0.6
NC(=O)[C@@H]1CCC[C@@H](CS(N)(=O)=O)C1	0.0